Computed reaction energies (gas phase, 298.15 K, from a machine-learned potential, ±0.03 eV)

reaction: ΔH (eV)
Fc1cccc(-c2ccc(Cl)cc2)c1 + hydrogen chloride (Cl) -> Fc1cccc(-c2ccccc2)c1 + chlorine (ClCl): 1.270
C=CC(O)C(C)C + CC(=O)CCC(=O)O -> C=CC(OC(=O)CCC(C)=O)C(C)C + water (O): -0.167
CCC1COC(=O)C1 + formic acid (O=CO) -> O=C(O)CC1COC(=O)C1 + methane (C): -0.414
Sc1cccnc1C(Cl)c1ccccc1 + hydrogen chloride (Cl) -> Sc1cccnc1Cc1ccccc1 + chlorine (ClCl): 1.122
COCC(P)Cl -> COC=CP + hydrogen chloride (Cl): 0.381
CN=C(C)[SiH3] + Cc1ccc(F)cc1 -> CN=C([SiH3])Cc1ccc(F)cc1 + methane (C): -0.184